## Acidities of N#Cc1ccc(C2CC(=O)N2)cc1 (calculated, gas phase, 298.15 K, ±0.6 kcal/mol)

ion formed	atom	deprotonation enthalpy (kcal/mol)
N#Cc1ccc(C2CC(=O)[N-]2)cc1	N	345.2
N#Cc1ccc(C2[CH-]C(=O)N2)cc1	C	361.3